# Reaction enthalpies from bond strengths (calculated, gas phase, 298.15 K, bond dissociation enthalpies in kJ/mol, machine-learned potential, ±3 kJ/mol)

CCC1CCCC(N(C)C)C1 + OO (hydrogen peroxide) → O (water) + CC(O)C1CCCC(N(C)C)C1
Broken: H-C in CCC1CCCC(N(C)C)C1 413.0, O-O in OO (hydrogen peroxide) 209.5
Formed: H-O in O (water) 496.4, C-O in CC(O)C1CCCC(N(C)C)C1 397.2
ΔH = 622.5 - 893.6 = -271.1 kJ/mol

CN(C)c1nc2ccc(-c3ccccc3)cc2[nH]1 + OO (hydrogen peroxide) → CN(C)c1nc2ccc(O)cc2[nH]1 + Oc1ccccc1 (phenol)
Broken: C-C in CN(C)c1nc2ccc(-c3ccccc3)cc2[nH]1 495.8, O-O in OO (hydrogen peroxide) 209.5
Formed: C-O in CN(C)c1nc2ccc(O)cc2[nH]1 462.9, C-O in Oc1ccccc1 (phenol) 465.9
ΔH = 705.3 - 928.8 = -223.5 kJ/mol

N=C(COc1ccccc1)OCN + CCl (chloromethane) → C (methane) + N=C(COc1ccccc1Cl)OCN
Broken: H-C in N=C(COc1ccccc1)OCN 471.1, C-Cl in CCl (chloromethane) 349.7
Formed: H-C in C (methane) 438.0, C-Cl in N=C(COc1ccccc1Cl)OCN 391.8
ΔH = 820.8 - 829.8 = -9.0 kJ/mol